# Tautomeric equilibria, calculated (isolated molecules, 298.15 K, ±1.5 kJ/mol)

tautomer A: tautomer B, ΔH (A to B) (kJ/mol), ΔG (A to B) (kJ/mol)
O=Cc1nc(S)c[nH]1: OC=C1N=CC(=S)N1, 43, 48
O=Cc1nc(S)c[nH]1: O=CC1=NCC(=S)N1, 29, 33
O=Cc1nc(S)c[nH]1: O=CC1N=CC(=S)N1, 59, 62
O=Cc1nc(S)c[nH]1: O=Cc1ncc(S)[nH]1, -1, 2